## Bond dissociation enthalpies of COC(C)(OC)c1cccs1 (calculated, gas phase, 298.15 K, from a machine-learned potential, ±2 kJ/mol)

bond: radicals formed | bond dissociation enthalpy (kJ/mol)
C-O: methoxy radical (C[O]) + CO[C](C)c1cccs1 | 323.4
C-C: CO[C](OC)c1cccs1 + methyl radical ([CH3]) | 329.1
C-O: methyl radical ([CH3]) + COC(C)([O])c1cccs1 | 353.1
C-H: [CH2]OC(C)(OC)c1cccs1 + hydrogen atom ([H]) | 404.1
C-H: [CH2]C(OC)(OC)c1cccs1 + hydrogen atom ([H]) | 430.6
C-C: CO[C](C)OC + [c]1cccs1 | 439.8
C-H: COC(C)(OC)c1c[c]cs1 + hydrogen atom ([H]) | 482.3
C-H: COC(C)(OC)c1[c]ccs1 + hydrogen atom ([H]) | 483.4
C-H: COC(C)(OC)c1cc[c]s1 + hydrogen atom ([H]) | 491.2